Conformers, calculated (gas phase, atoms numbered as in the SMILES, hydrogens last, machine-learned potential, ±0.004 eV)

**FC(F)(F)O[C@H]1CNc2cn[nH]c21**

{"conformer": "1", "shape": "F1-C2-O5-C6 54°; C2-O5-C6-C7 159°", "relative_energy_ev": 0.000}
{"conformer": "2", "shape": "F1-C2-O5-C6 64°; C2-O5-C6-C7 98°", "relative_energy_ev": 0.035}
{"conformer": "3", "shape": "F1-C2-O5-C6 -55°; C2-O5-C6-C7 90°", "relative_energy_ev": 0.041}
{"conformer": "4", "shape": "F1-C2-O5-C6 -73°; C2-O5-C6-C7 -74°", "relative_energy_ev": 0.052}

**FC(F)(F)O[C@H]1CNc2conc2C1**

{"conformer": "1", "shape": "F1-C2-O5-C6 -57°; C2-O5-C6-C7 104°", "relative_energy_ev": 0.000}
{"conformer": "2", "shape": "F1-C2-O5-C6 176°; C2-O5-C6-C7 133°", "relative_energy_ev": 0.008}
{"conformer": "3", "shape": "F1-C2-O5-C6 -57°; C2-O5-C6-C7 99°", "relative_energy_ev": 0.052}

**FC(F)(F)O[C@H]1CO[C@H](SCc2ccccc2)C1**

{"conformer": "1", "shape": "F1-C2-O5-C6 -56°; C2-O5-C6-C7 98°; O8-C9-S10-C11 59°; C9-S10-C11-C12 60°; S10-C11-C12-C13 74°", "relative_energy_ev": 0.000}
{"conformer": "2", "shape": "F1-C2-O5-C6 66°; C2-O5-C6-C7 93°; O8-C9-S10-C11 57°; C9-S10-C11-C12 61°; S10-C11-C12-C13 75°", "relative_energy_ev": 0.000}
{"conformer": "3", "shape": "F1-C2-O5-C6 176°; C2-O5-C6-C7 156°; O8-C9-S10-C11 58°; C9-S10-C11-C12 62°; S10-C11-C12-C13 -103°", "relative_energy_ev": 0.006}
{"conformer": "4", "shape": "F1-C2-O5-C6 -54°; C2-O5-C6-C7 -51°; O8-C9-S10-C11 59°; C9-S10-C11-C12 58°; S10-C11-C12-C13 -101°", "relative_energy_ev": 0.122}
{"conformer": "5", "shape": "F1-C2-O5-C6 -55°; C2-O5-C6-C7 100°; O8-C9-S10-C11 -80°; C9-S10-C11-C12 54°; S10-C11-C12-C13 47°", "relative_energy_ev": 0.123}

**FC(F)(F)OC1COC1**

{"conformer": "1", "shape": "F1-C2-O5-C6 -56°; C2-O5-C6-C7 -176°", "relative_energy_ev": 0.000}
{"conformer": "2", "shape": "F1-C2-O5-C6 53°; C2-O5-C6-C7 24°", "relative_energy_ev": 0.131}